Enthalpies of homolysis (computed, isolated molecules, 298.15 K, some bonds left out, from a machine-learned potential, ±0.02 eV):

CCOC1CNCC(B(O)O)C1

bond,radicals formed,enthalpy of homolysis (eV)
C-C,[CH3] (methyl radical) + [CH2]OC1CNCC(B(O)O)C1,3.743
C-O,[CH2]C (ethyl radical) + [O]C1CNCC(B(O)O)C1,3.600
C-O,CC[O] + OB(O)C1C[CH]CNC1,3.808
C-B,CCOC1C[CH]CNC1 + O[B]O,4.368
B-O,CCOC1CNCC([B]O)C1 + [OH] (hydroxyl radical),6.419
C-H,[CH2]COC1CNCC(B(O)O)C1 + [H] (hydrogen atom),4.440
C-H,C[CH]OC1CNCC(B(O)O)C1 + [H] (hydrogen atom),4.078
C-H,CCO[C]1CNCC(B(O)O)C1 + [H] (hydrogen atom),4.161
C-H,CCOC1[CH]NCC(B(O)O)C1 + [H] (hydrogen atom),4.042
N-H,CCOC1C[N]CC(B(O)O)C1 + [H] (hydrogen atom),4.128
C-H,CCOC1CN[CH]C(B(O)O)C1 + [H] (hydrogen atom),3.904
C-H,CCOC1CNC[C](B(O)O)C1 + [H] (hydrogen atom),3.954
O-H,CCOC1CNCC(B([O])O)C1 + [H] (hydrogen atom),4.837
C-H,CCOC1[CH]C(B(O)O)CNC1 + [H] (hydrogen atom),4.264

CCOC1CNCN1

bond,radicals formed,enthalpy of homolysis (eV)
C-C,[CH3] (methyl radical) + [CH2]OC1CNCN1,3.808
C-O,[CH2]C (ethyl radical) + [O]C1CNCN1,3.674
C-O,CC[O] + [CH]1CNCN1,3.713
C-H,[CH2]COC1CNCN1 + [H] (hydrogen atom),4.443
C-H,C[CH]OC1CNCN1 + [H] (hydrogen atom),4.139
C-H,CCO[C]1CNCN1 + [H] (hydrogen atom),4.131
C-H,CCOC1[CH]NCN1 + [H] (hydrogen atom),4.087
N-H,CCOC1C[N]CN1 + [H] (hydrogen atom),4.007
C-H,CCOC1CN[CH]N1 + [H] (hydrogen atom),4.011
N-H,CCOC1CNC[N]1 + [H] (hydrogen atom),4.158

CCOC1CNCNC1

bond,radicals formed,enthalpy of homolysis (eV)
C-C,[CH3] (methyl radical) + [CH2]OC1CNCNC1,3.754
C-O,[CH2]C (ethyl radical) + [O]C1CNCNC1,3.518
C-O,CC[O] + [CH]1CNCNC1,3.789
C-H,[CH2]COC1CNCNC1 + [H] (hydrogen atom),4.405
C-H,C[CH]OC1CNCNC1 + [H] (hydrogen atom),4.085
C-H,CCO[C]1CNCNC1 + [H] (hydrogen atom),4.161
C-H,CCOC1[CH]NCNC1 + [H] (hydrogen atom),4.159
N-H,CCOC1C[N]CNC1 + [H] (hydrogen atom),4.151

CCOC1CNc2cnccc2C1

bond,radicals formed,enthalpy of homolysis (eV)
C-C,[CH3] (methyl radical) + [CH2]OC1CNc2cnccc2C1,3.764
C-O,[CH2]C (ethyl radical) + [O]C1CNc2cnccc2C1,3.745
C-O,CC[O] + [CH]1CNc2cnccc2C1,3.783
C-H,[CH2]COC1CNc2cnccc2C1 + [H] (hydrogen atom),4.450
C-H,C[CH]OC1CNc2cnccc2C1 + [H] (hydrogen atom),4.092
C-H,CCO[C]1CNc2cnccc2C1 + [H] (hydrogen atom),4.172
C-H,CCOC1[CH]Nc2cnccc2C1 + [H] (hydrogen atom),3.946
N-H,CCOC1C[N]c2cnccc2C1 + [H] (hydrogen atom),3.778
C-H,CCOC1CNc2[c]nccc2C1 + [H] (hydrogen atom),4.605
C-H,CCOC1CNc2cn[c]cc2C1 + [H] (hydrogen atom),4.702
C-H,CCOC1CNc2cnc[c]c2C1 + [H] (hydrogen atom),4.888
C-H,CCOC1[CH]c2ccncc2NC1 + [H] (hydrogen atom),3.768

CCOC1COCCSC1

bond,radicals formed,enthalpy of homolysis (eV)
C-C,[CH3] (methyl radical) + [CH2]OC1COCCSC1,3.765
C-O,[CH2]C (ethyl radical) + [O]C1COCCSC1,3.709
C-O,CC[O] + [CH]1COCCSC1,3.612
C-H,[CH2]COC1COCCSC1 + [H] (hydrogen atom),4.453
C-H,C[CH]OC1COCCSC1 + [H] (hydrogen atom),4.109
C-H,CCO[C]1COCCSC1 + [H] (hydrogen atom),4.004
C-H,CCOC1[CH]OCCSC1 + [H] (hydrogen atom),4.181
C-H,CCOC1CO[CH]CSC1 + [H] (hydrogen atom),4.178
C-H,CCOC1COC[CH]SC1 + [H] (hydrogen atom),4.108
C-H,CCOC1[CH]SCCOC1 + [H] (hydrogen atom),4.090

CCOC1CS1

bond,radicals formed,enthalpy of homolysis (eV)
C-C,[CH3] (methyl radical) + [CH2]OC1CS1,3.873
C-O,CC[O] + [CH]1CS1,3.909
C-H,[CH2]COC1CS1 + [H] (hydrogen atom),4.455
C-H,C[CH]OC1CS1 + [H] (hydrogen atom),4.187
C-H,CCO[C]1CS1 + [H] (hydrogen atom),4.285
C-H,CCOC1[CH]S1 + [H] (hydrogen atom),4.295